Enthalpies of isomers of C10H13NO4 (computed, gas phase, 298.15 K, machine-learned potential, ±0.7 kcal/mol):

isomer: enthalpy above the lowest of these (kcal/mol)
Nc1ccc(CC(O)(O)CC(=O)O)cc1: 0.0
COc1ccc(C(O)(O)CC(N)=O)cc1: 14.5
CO[C@](O)(CCC(=O)O)c1ccncc1: 19.4
CC(=O)N[C@H](O)CC(=O)Cc1ccco1: 28.2
CCCC(O)(O)c1ccc([N+](=O)[O-])cc1: 80.3